Distorted molecules, calculated positions (Å) and forces (meV/Å, ±9). Atoms in the order of the SMILES, hydrogens last

## Nc1ccc([C@H]2C=C2c2ccco2)cc1

Energy above the relaxed shape: 1357 meV

Positions:
N1 -0.283 1.290 4.395
C2 -0.528 1.137 3.025
C3 0.499 1.318 2.094
C4 0.271 1.109 0.742
C5 -0.980 0.710 0.273
C6 -1.242 0.478 -1.178
C7 -0.530 1.269 -2.240
C8 -0.184 0.186 -2.112
C9 0.726 -1.056 -2.368
C10 0.784 -2.312 -1.840
C11 1.866 -2.973 -2.493
C12 2.382 -2.070 -3.366
O13 1.707 -0.895 -3.307
C14 -1.997 0.525 1.207
C15 -1.780 0.733 2.563
H16 -1.104 1.520 4.930
H17 0.468 1.927 4.604
H18 1.480 1.622 2.437
H19 1.082 1.256 0.039
H20 -2.250 0.124 -1.386
H21 -0.412 2.233 -2.698
H22 0.132 -2.697 -1.077
H23 2.214 -3.978 -2.338
H24 3.193 -2.109 -4.069
H25 -2.977 0.214 0.870
H26 -2.586 0.580 3.270

Forces:
N1 -20 2 61
C2 57 0 -63
C3 -45 7 31
C4 20 -16 11
C5 79 5 -180
C6 -1234 511 963
C7 -4286 14425 -1924
C8 7102 -17902 1005
C9 -1291 2532 30
C10 -318 405 96
C11 51 102 -102
C12 37 -64 5
O13 -106 -49 91
C14 -6 -13 -30
C15 -14 4 11
H16 20 -3 -10
H17 1 3 -2
H18 4 -1 -1
H19 6 6 13
H20 76 20 -89
H21 -142 45 69
H22 -2 -17 16
H23 -10 -1 8
H24 10 -1 -6
H25 -2 3 2
H26 11 0 -9

Bond to hydrogen, length, relaxed length, force on H away from its neighbour:
N1–H16 1.007 1.007 -22
N1–H17 1.007 1.007 2
C3–H18 1.083 1.083 3
C4–H19 1.083 1.083 -3
C6–H20 1.088 1.088 -60
C7–H21 1.074 1.074 -5
C10–H22 1.075 1.075 19
C11–H23 1.075 1.075 -1
C12–H24 1.074 1.074 12
C14–H25 1.082 1.082 0
C15–H26 1.083 1.083 -14

## N#C[C@H](CO)CC=O

Energy above the relaxed shape: 1405 meV

Positions:
N1 1.667 1.327 -2.172
C2 0.839 0.897 -1.488
C3 -0.161 0.376 -0.552
C4 -0.074 1.177 0.755
O5 1.184 1.034 1.379
C6 0.062 -1.116 -0.319
C7 -1.124 -1.779 0.325
O8 -2.380 -1.112 0.594
H9 -1.151 0.531 -0.983
H10 -0.815 0.788 1.447
H11 -0.304 2.224 0.553
H12 1.835 1.525 0.871
H13 0.939 -1.274 0.313
H14 0.261 -1.642 -1.257
H15 -0.988 -2.843 0.580

Forces:
N1 -14 -13 13
C2 41 14 -14
C3 16 74 -35
C4 -10 17 4
O5 18 -15 -13
C6 -769 138 236
C7 -6380 3521 1331
O8 7724 -4078 -1663
H9 -7 -27 15
H10 -21 -19 2
H11 2 -9 -4
H12 5 3 1
H13 -11 -20 62
H14 -41 -32 -5
H15 -555 445 72

Bond to hydrogen, length, relaxed length, force on H away from its neighbour:
C3–H9 1.091 1.091 -3
C4–H10 1.086 1.086 22
C4–H11 1.091 1.091 -8
O5–H12 0.961 0.961 4
C6–H13 1.092 1.092 30
C6–H14 1.094 1.094 12
C7–H15 1.103 1.103 -481

## C=C[C@H](S/C=C\C1CCC1)c1cccs1

Energy above the relaxed shape: 287 meV

Positions:
C1 -2.827 -2.070 -1.526
C2 -2.612 -0.778 -1.278
C3 -1.367 -0.033 -1.464
S4 -0.556 0.455 0.074
C5 -0.370 -1.087 0.888
C6 0.606 -1.349 1.766
C7 1.708 -0.435 2.152
C8 3.115 -1.032 2.405
C9 3.294 -0.018 3.553
C10 1.756 0.111 3.605
C11 -1.413 1.098 -2.396
C12 -0.849 1.270 -3.629
C13 -1.185 2.519 -4.221
C14 -1.994 3.272 -3.421
S15 -2.349 2.473 -1.948
H16 -2.044 -2.700 -1.927
H17 -3.790 -2.522 -1.346
H18 -3.401 -0.155 -0.873
H19 -0.599 -0.798 -1.978
H20 -1.146 -1.815 0.685
H21 0.578 -2.313 2.265
H22 1.777 0.398 1.449
H23 3.826 -1.020 1.582
H24 3.029 -2.049 2.789
H25 3.752 0.903 3.198
H26 3.808 -0.348 4.452
H27 1.325 -0.614 4.297
H28 1.316 1.088 3.790
H29 -0.221 0.525 -4.094
H30 -0.839 2.842 -5.191
H31 -2.395 4.251 -3.613

Forces:
C1 218 103 -45
C2 -1179 264 433
C3 3339 -3156 -1777
S4 22 427 536
C5 -106 -24 -129
C6 27 7 -6
C7 18 14 0
C8 -9 -14 -36
C9 -9 9 23
C10 -13 -11 16
C11 -551 918 31
C12 50 -138 21
C13 14 -11 11
C14 -43 13 66
S15 -46 259 -186
H16 25 3 -2
H17 -10 29 7
H18 -304 -167 44
H19 -1454 1452 992
H20 0 -4 -1
H21 -8 11 -7
H22 4 -7 5
H23 -2 1 8
H24 2 8 3
H25 4 2 -4
H26 0 1 -4
H27 4 10 -8
H28 5 -3 0
H29 0 -12 5
H30 -3 -18 26
H31 4 31 -18

Bond to hydrogen, length, relaxed length, force on H away from its neighbour:
C1–H16 1.082 1.082 17
C1–H17 1.079 1.079 -2
C2–H18 1.084 1.084 142
C3–H19 1.200 1.090 -2282
C5–H20 1.083 1.083 3
C6–H21 1.086 1.086 -13
C7–H22 1.092 1.092 -8
C8–H23 1.088 1.088 -7
C8–H24 1.090 1.090 -7
C9–H25 1.088 1.088 5
C9–H26 1.087 1.087 -4
C10–H27 1.091 1.091 -13
C10–H28 1.087 1.087 -5
C12–H29 1.080 1.080 6
C13–H30 1.079 1.079 -30
C14–H31 1.075 1.075 30

## O=C(O)Cc1ccc(F)o1

Energy above the relaxed shape: 7797 meV

Positions:
O1 -0.641 1.542 -1.757
C2 0.577 1.136 -1.880
O3 1.253 1.060 -2.924
C4 1.179 -0.044 -0.814
C5 -0.001 -0.286 0.535
C6 0.091 0.071 1.869
C7 -1.000 -0.586 2.191
C8 -1.786 -1.224 1.338
F9 -2.385 -2.082 0.943
O10 -1.056 -1.084 0.134
H11 0.893 1.718 -3.534
H12 2.056 0.467 -0.524
H13 1.262 -0.861 -1.202
H14 0.860 0.637 2.141
H15 -1.412 -0.512 3.179

Forces:
O1 5233 -247 -712
C2 -7427 -3881 5798
O3 2430 1390 -3539
C4 -5524 11451 5861
C5 4457 803 -5776
C6 209 -1412 -7606
C7 -6690 -1738 9416
C8 11363 10810 -1666
F9 -13580 -14426 -631
O10 4940 4682 219
H11 -51 -82 -524
H12 1149 -280 1004
H13 1129 -8947 -4786
H14 2343 2090 2115
H15 19 -212 827

Bond to hydrogen, length, relaxed length, force on H away from its neighbour:
O3–H11 0.967 0.965 294
C4–H12 1.056 1.089 1095
C4–H13 0.908 1.091 10196
C6–H14 0.993 1.076 3586
C7–H15 1.073 1.074 740

## C=CCc1cccc(OP(=O)(O)O)c1

Energy above the relaxed shape: 498 meV

Positions:
C1 -1.711 -2.099 1.672
C2 -2.756 -1.373 1.308
C3 -2.741 0.031 0.748
C4 -1.387 0.649 0.539
C5 -0.763 1.346 1.542
C6 0.517 1.855 1.353
C7 1.264 1.574 0.230
C8 0.674 0.773 -0.795
O9 1.270 0.537 -1.975
P10 2.689 -0.141 -2.014
O11 3.812 0.538 -1.426
O12 2.841 -0.379 -3.587
O13 2.382 -1.591 -1.401
C14 -0.633 0.299 -0.630
H15 -0.746 -1.691 1.450
H16 -1.833 -3.052 2.049
H17 -3.787 -1.765 1.457
H18 -3.281 0.000 -0.263
H19 -3.341 0.714 1.397
H20 -1.317 1.528 2.416
H21 0.984 2.444 2.175
H22 2.211 1.937 0.064
H23 3.581 0.085 -3.913
H24 3.121 -1.909 -0.883
H25 -1.092 -0.278 -1.439

Forces:
C1 125 1737 -1107
C2 -1530 310 271
C3 -931 493 -1148
C4 799 -1689 -1317
C5 372 341 -912
C6 759 402 1401
C7 -2285 -1446 -1185
C8 -1883 885 2688
O9 988 -371 -1288
P10 -306 -1584 -1180
O11 756 619 629
O12 -1565 -782 1355
O13 -108 882 -498
C14 -235 639 390
H15 563 -139 263
H16 -36 -1739 740
H17 822 215 -82
H18 562 91 1296
H19 290 -619 -394
H20 -413 370 1118
H21 -407 -446 -808
H22 2034 844 -121
H23 1294 801 -540
H24 155 2 61
H25 180 184 367

Bond to hydrogen, length, relaxed length, force on H away from its neighbour:
C1–H15 1.071 1.081 400
C1–H16 1.032 1.080 1880
C2–H17 1.113 1.084 -848
C3–H18 1.147 1.093 -1410
C3–H19 1.117 1.092 -763
C5–H20 1.051 1.082 1212
C6–H21 1.114 1.081 -1003
C7–H22 1.028 1.079 2192
O12–H23 0.932 0.960 1615
O13–H24 0.957 0.961 152
C14–H25 1.095 1.081 -444

## C[Si](C)(C)CSSCN

Energy above the relaxed shape: 5845 meV

Positions:
C1 1.418 -0.123 -2.468
Si2 1.339 0.275 -0.728
C3 2.413 1.870 -0.484
C4 1.984 -1.005 0.434
C5 -0.572 0.792 -0.321
S6 -1.372 -0.675 -0.519
S7 -3.332 0.074 -0.060
C8 -3.330 -0.109 1.888
N9 -3.159 -1.745 2.323
H10 0.799 -1.089 -2.718
H11 2.559 -0.511 -2.855
H12 1.139 0.598 -3.033
H13 1.954 2.620 -1.022
H14 2.500 2.139 0.522
H15 3.370 1.515 -0.783
H16 2.995 -1.379 0.098
H17 1.288 -1.928 0.239
H18 1.848 -0.957 1.345
H19 -0.435 1.177 0.814
H20 -0.734 1.567 -0.835
H21 -2.271 0.342 2.268
H22 -4.087 0.185 2.178
H23 -2.318 -1.865 1.752
H24 -3.897 -2.094 1.779

Forces:
C1 3875 -8589 792
Si2 -44 2544 2168
C3 -1057 -3186 237
C4 137 -3760 -9885
C5 5742 -4071 6718
S6 -3004 -329 215
S7 378 -930 1533
C8 16644 -7696 -5316
N9 933 4643 -462
H10 851 1856 422
H11 -2931 1325 1215
H12 -1854 4745 -3879
H13 -285 1809 -1419
H14 -69 456 1632
H15 942 341 -775
H16 -919 585 673
H17 1134 1190 -135
H18 -620 1348 9070
H19 -558 -1007 -2214
H20 -1954 5618 -4457
H21 -3050 -660 -749
H22 -12948 5497 5293
H23 -147 -642 235
H24 -1200 -1086 -911

Bond to hydrogen, length, relaxed length, force on H away from its neighbour:
C1–H10 1.174 1.090 -2065
C1–H11 1.266 1.092 -3420
C1–H12 0.958 1.090 6402
C3–H13 1.031 1.091 2184
C3–H14 1.045 1.091 1683
C3–H15 1.064 1.092 952
C4–H16 1.129 1.091 -1217
C4–H17 1.172 1.090 -1588
C4–H18 0.922 1.091 9120
C5–H19 1.206 1.091 -2468
C5–H20 0.944 1.091 7375
C8–H21 1.212 1.088 -3145
C8–H22 0.862 1.090 15021
N9–H23 1.024 1.013 -177
N9–H24 0.981 1.012 1794